Conformers (calculated, gas phase, atoms numbered as in the SMILES, hydrogens last, ±0.1 kcal/mol)

O=C(N[C@H]1CCC[C@H](NO)[C@H]2CCOC[C@H]21)C(=O)c1nc(Cl)cs1:

conformer: shape, energy above the lowest (kcal/mol)
- 1: O1-C2-N3-C4 -13°; C2-N3-C4-C5 140°; C7-C8-N9-O10 159°; C8-N9-O10-H35 129°; O1-C2-C17-O18 177°; C8 on C11 equatorial; C4 on C16 axial, 0.00
- 2: O1-C2-N3-C4 -8°; C2-N3-C4-C5 51°; C7-C8-N9-O10 158°; C8-N9-O10-H35 131°; O1-C2-C17-O18 -131°; C8 on C11 equatorial; C4 on C16 axial; hydrogen bond N3-H···O14 2.10 Å, 2.81
- 3: O1-C2-N3-C4 1°; C2-N3-C4-C5 80°; C7-C8-N9-O10 -51°; C8-N9-O10-H35 -129°; O1-C2-C17-O18 -150°; C8 on C11 equatorial; C4 on C16 axial, 3.57
- 4: O1-C2-N3-C4 -1°; C2-N3-C4-C5 21°; C7-C8-N9-O10 165°; C8-N9-O10-H35 -113°; O1-C2-C17-O18 102°; C8 on C11 equatorial; C4 on C16 axial; hydrogen bond N3-H···O14 2.27 Å, 4.65
- 5: O1-C2-N3-C4 -4°; C2-N3-C4-C5 158°; C7-C8-N9-O10 56°; C8-N9-O10-H35 125°; O1-C2-C17-O18 145°; C8 on C11 axial; C4 on C16 equatorial, 4.76

O=C(N[C@H]1CCC[C@@H](NO)[C@H]2CCOC[C@H]21)C(=O)c1nc(Cl)cs1:

- 1: O1-C2-N3-C4 -5°; C2-N3-C4-C5 55°; C7-C8-N9-O10 -73°; C8-N9-O10-H35 126°; O1-C2-C17-O18 126°; C8 on C11 equatorial; C4 on C16 axial; hydrogen bond N3-H···O14 2.11 Å, 0.00
- 2: O1-C2-N3-C4 -8°; C2-N3-C4-C5 55°; C7-C8-N9-O10 -73°; C8-N9-O10-H35 126°; O1-C2-C17-O18 -132°; C8 on C11 equatorial; C4 on C16 axial; hydrogen bond N3-H···O14 2.11 Å, 0.52
- 3: O1-C2-N3-C4 -176°; C2-N3-C4-C5 153°; C7-C8-N9-O10 -73°; C8-N9-O10-H35 128°; O1-C2-C17-O18 131°; C8 on C11 equatorial; C4 on C16 axial, 3.29
- 4: O1-C2-N3-C4 -8°; C2-N3-C4-C5 125°; C7-C8-N9-O10 -63°; C8-N9-O10-H35 -53°; O1-C2-C17-O18 131°, 4.65
- 5: O1-C2-N3-C4 6°; C2-N3-C4-C5 79°; C7-C8-N9-O10 179°; C8-N9-O10-H35 123°; O1-C2-C17-O18 -144°, 5.23

O=C(N[C@H]1CCC[C@@H](NO)[C@H]2CCOC[C@@H]21)C(=O)c1nc(Cl)cs1:

- 1: O1-C2-N3-C4 6°; C2-N3-C4-C5 78°; C7-C8-N9-O10 -162°; C8-N9-O10-H35 -130°; O1-C2-C17-O18 -135°; C8 on C11 equatorial; C4 on C16 equatorial, 0.00
- 2: O1-C2-N3-C4 6°; C2-N3-C4-C5 78°; C7-C8-N9-O10 -161°; C8-N9-O10-H35 -130°; O1-C2-C17-O18 -132°; C8 on C11 equatorial; C4 on C16 equatorial, 0.02
- 3: O1-C2-N3-C4 -173°; C2-N3-C4-C5 85°; C7-C8-N9-O10 -163°; C8-N9-O10-H35 -132°; O1-C2-C17-O18 -100°; C8 on C11 equatorial; C4 on C16 equatorial, 2.83
- 4: O1-C2-N3-C4 2°; C2-N3-C4-C5 -82°; C7-C8-N9-O10 -59°; C8-N9-O10-H35 -128°; O1-C2-C17-O18 -151°; C8 on C11 equatorial; C4 on C16 equatorial; hydrogen bond N9-H···O1 2.06 Å, 4.12
- 5: O1-C2-N3-C4 5°; C2-N3-C4-C5 134°; C7-C8-N9-O10 -54°; C8-N9-O10-H35 -124°; O1-C2-C17-O18 -148°; C8 on C11 equatorial; C4 on C16 equatorial, 5.05

O=C(N[C@H]1CCC[C@H](OC(F)(F)F)C1)c1oc(Br)cc1C/C=N\O:

- 1: O1-C2-N3-C4 2°; C2-N3-C4-C5 80°; C7-C8-O9-C10 113°; C8-O9-C10-F11 62°; O1-C2-C15-O16 176°; N3 on C4 equatorial; O9 on C8 axial, 0.00
- 2: O1-C2-N3-C4 -2°; C2-N3-C4-C5 75°; C7-C8-O9-C10 130°; C8-O9-C10-F11 57°; O1-C2-C15-O16 -176°; N3 on C4 axial; O9 on C8 equatorial, 0.49
- 3: O1-C2-N3-C4 5°; C2-N3-C4-C5 161°; C7-C8-O9-C10 107°; C8-O9-C10-F11 -57°; O1-C2-C15-O16 -23°; N3 on C4 axial; O9 on C8 equatorial; hydrogen bond N3-H···O24 2.02 Å, 3.51
- 4: O1-C2-N3-C4 161°; C2-N3-C4-C5 178°; C7-C8-O9-C10 129°; C8-O9-C10-F11 60°; O1-C2-C15-O16 163°; N3 on C4 equatorial; O9 on C8 axial, 3.91
- 5: O1-C2-N3-C4 -1°; C2-N3-C4-C5 -68°; C7-C8-O9-C10 136°; C8-O9-C10-F11 178°; O1-C2-C15-O16 175°, 5.92

O=C(N[C@H]1CCC[C@@H](OC(F)(F)F)C1)c1oc(Br)cc1C/C=N/O:

- 1: O1-C2-N3-C4 4°; C2-N3-C4-C5 80°; C7-C8-O9-C10 -128°; C8-O9-C10-F11 63°; O1-C2-C15-O16 -176°; N3 on C4 axial; O9 on C8 axial; hydrogen bond N3-H···O9 2.14 Å, 0.00
- 2: O1-C2-N3-C4 1°; C2-N3-C4-C5 81°; C7-C8-O9-C10 -126°; C8-O9-C10-F11 62°; O1-C2-C15-O16 177°; N3 on C4 axial; O9 on C8 axial; hydrogen bond N3-H···O9 2.15 Å, 0.02
- 3: O1-C2-N3-C4 -4°; C2-N3-C4-C5 155°; C7-C8-O9-C10 -104°; C8-O9-C10-F11 57°; O1-C2-C15-O16 176°; N3 on C4 equatorial; O9 on C8 equatorial, 0.91
- 4: O1-C2-N3-C4 -13°; C2-N3-C4-C5 162°; C7-C8-O9-C10 -147°; C8-O9-C10-F11 -59°; O1-C2-C15-O16 -178°; N3 on C4 axial; O9 on C8 axial, 1.30
- 5: O1-C2-N3-C4 3°; C2-N3-C4-C5 157°; C7-C8-O9-C10 -64°; C8-O9-C10-F11 80°; O1-C2-C15-O16 -31°; N3 on C4 equatorial; O9 on C8 equatorial; hydrogen bond N3-H···N23 2.05 Å, 5.85

O=C(N[C@H]1CCC[C@H](OC(F)(F)F)CC1)c1cc(B(O)O)cnn1:

- 1: O1-C2-N3-C4 0°; C2-N3-C4-C5 156°; C7-C8-O9-C10 109°; C8-O9-C10-F11 -59°; O1-C2-C16-C17 -2°, 0.00
- 2: O1-C2-N3-C4 0°; C2-N3-C4-C5 154°; C7-C8-O9-C10 103°; C8-O9-C10-F11 -57°; O1-C2-C16-C17 -1°, 1.46
- 3: O1-C2-N3-C4 -2°; C2-N3-C4-C5 158°; C7-C8-O9-C10 111°; C8-O9-C10-F11 -179°; O1-C2-C16-C17 -2°, 1.82
- 4: O1-C2-N3-C4 3°; C2-N3-C4-C5 83°; C7-C8-O9-C10 104°; C8-O9-C10-F11 -58°; O1-C2-C16-C17 3°, 2.06
- 5: O1-C2-N3-C4 0°; C2-N3-C4-C5 74°; C7-C8-O9-C10 108°; C8-O9-C10-F11 -177°; O1-C2-C16-C17 0°, 2.88